**Calculated conformers (isolated molecules, atoms numbered as in the SMILES, hydrogens last, machine-learned potential, ±0.4 kJ/mol)**

**C#C[C@@H](C=O)/C=C\NC(C)=O**

conformer: shape | relative energy (kJ/mol)
- 1: C2-C3-C4-O5 -145°; C2-C3-C6-C7 169°; C6-C7-N8-C9 -175°; C7-N8-C9-C10 -173°; hydrogen bond N8-H···O5 2.07 Å | 0.0
- 2: C2-C3-C4-O5 25°; C2-C3-C6-C7 -58°; C6-C7-N8-C9 180°; C7-N8-C9-C10 -180°; hydrogen bond N8-H···O5 2.21 Å | 4.9
- 3: C2-C3-C4-O5 -125°; C2-C3-C6-C7 -36°; C6-C7-N8-C9 -178°; C7-N8-C9-C10 -175° | 10.4
- 4: C2-C3-C4-O5 -146°; C2-C3-C6-C7 168°; C6-C7-N8-C9 -171°; C7-N8-C9-C10 2°; hydrogen bond N8-H···O5 2.15 Å | 12.9
- 5: C2-C3-C4-O5 129°; C2-C3-C6-C7 -112°; C6-C7-N8-C9 178°; C7-N8-C9-C10 175°; hydrogen bond N8-H···O5 1.86 Å | 19.8

**C#C[C@@H](C=O)/C=C\O**

- 1: C2-C3-C4-O5 -128°; C2-C3-C6-C7 -26°; C6-C7-O8-H14 7° | 0.0
- 2: C2-C3-C4-O5 141°; C2-C3-C6-C7 39°; C6-C7-O8-H14 -12° | 3.2
- 3: C2-C3-C4-O5 134°; C2-C3-C6-C7 -131°; C6-C7-O8-H14 1°; hydrogen bond O8-H···O5 1.72 Å | 4.1
- 4: C2-C3-C4-O5 130°; C2-C3-C6-C7 119°; C6-C7-O8-H14 179° | 9.4
- 5: C2-C3-C4-O5 3°; C2-C3-C6-C7 144°; C6-C7-O8-H14 -173° | 9.6

**C#C[C@@H](C=O)/C=C/OC(F)(F)F**

- 1: C2-C3-C4-O5 -136°; C2-C3-C6-C7 -6°; C6-C7-O8-C9 -179°; C7-O8-C9-F10 60° | 0.0
- 2: C2-C3-C4-O5 141°; C2-C3-C6-C7 6°; C6-C7-O8-C9 171°; C7-O8-C9-F10 60° | 1.7
- 3: C2-C3-C4-O5 -135°; C2-C3-C6-C7 -6°; C6-C7-O8-C9 1°; C7-O8-C9-F10 61° | 5.2
- 4: C2-C3-C4-O5 131°; C2-C3-C6-C7 118°; C6-C7-O8-C9 -178°; C7-O8-C9-F10 61° | 5.9
- 5: C2-C3-C4-O5 137°; C2-C3-C6-C7 -130°; C6-C7-O8-C9 168°; C7-O8-C9-F10 -180° | 10.5